**Reaction enthalpies from bond strengths (computed, gas phase, 298.15 K, bond dissociation enthalpies in kJ/mol, machine-learned potential, ±2 kJ/mol)**

O=CN1CCN(C=O)CC1 + water (O) -> O=CN1CCN(O)CC1 + formaldehyde (C=O); broken N-C in O=CN1CCN(C=O)CC1 394.4, O-H in water (O) 496.4; formed N-O in O=CN1CCN(O)CC1 265.5, C-H in formaldehyde (C=O) 368.5; ΔH 890.8 - 634.0 = 256.8 kJ/mol

O=CN1CCN(S)CC1 + methane (C) -> acetaldehyde (CC=O) + SN1CCNCC1; broken C-N in O=CN1CCN(S)CC1 396.0, C-H in methane (C) 438.0; formed C-C in acetaldehyde (CC=O) 353.0, N-H in SN1CCNCC1 391.0; ΔH 834.0 - 744.0 = 90.0 kJ/mol

O=[N+]([O-])N1CCN(Br)CC1 + hydrogen ([H][H]) -> O=[N+]([O-])N1CCNCC1 + hydrogen bromide (Br); broken N-Br in O=[N+]([O-])N1CCN(Br)CC1 199.9, H-H in hydrogen ([H][H]) 435.4; formed N-H in O=[N+]([O-])N1CCNCC1 400.9, Br-H in hydrogen bromide (Br) 364.7; ΔH 635.3 - 765.6 = -130.3 kJ/mol

O=[N+]([O-])N1CCN(S)CC1 + chloromethane (CCl) -> nitromethane (C[N+](=O)[O-]) + SN1CCN(Cl)CC1; broken N-N in O=[N+]([O-])N1CCN(S)CC1 201.3, C-Cl in chloromethane (CCl) 349.7; formed N-C in nitromethane (C[N+](=O)[O-]) 253.2, N-Cl in SN1CCN(Cl)CC1 242.3; ΔH 551.0 - 495.5 = 55.5 kJ/mol

O=[N+]([O-])N1CCN([N+](=O)[O-])CC1 + water (O) -> O=[N+]([O-])N1CCN(O)CC1 + O=[NH+][O-]; broken N-N in O=[N+]([O-])N1CCN([N+](=O)[O-])CC1 193.7, O-H in water (O) 496.4; formed N-O in O=[N+]([O-])N1CCN(O)CC1 263.7, N-H in O=[NH+][O-] 294.5; ΔH 690.1 - 558.2 = 131.9 kJ/mol